Conformers, computed (gas phase, atoms numbered as in the SMILES, hydrogens last, machine-learned potential, ±0.1 kcal/mol):

**CC(=O)NCOCOCCN**

| conformer | shape | relative energy (kcal/mol) |
| --- | --- | --- |
| 1 | C1-C2-N4-C5 -176°; C2-N4-C5-O6 99°; N4-C5-O6-C7 -85°; C5-O6-C7-O8 -72°; O6-C7-O8-C9 -67° | 0.00 |
| 2 | C1-C2-N4-C5 -15°; C2-N4-C5-O6 -80°; N4-C5-O6-C7 -178°; C5-O6-C7-O8 -69°; O6-C7-O8-C9 -72° | 1.91 |
| 3 | C1-C2-N4-C5 177°; C2-N4-C5-O6 -100°; N4-C5-O6-C7 82°; C5-O6-C7-O8 110°; O6-C7-O8-C9 -70° | 2.05 |
| 4 | C1-C2-N4-C5 15°; C2-N4-C5-O6 80°; N4-C5-O6-C7 -175°; C5-O6-C7-O8 72°; O6-C7-O8-C9 73° | 2.20 |
| 5 | C1-C2-N4-C5 -16°; C2-N4-C5-O6 -75°; N4-C5-O6-C7 -175°; C5-O6-C7-O8 -67°; O6-C7-O8-C9 179° | 4.18 |

**CCc1nn[nH]c1Cc1[nH]ccc1/N=N/c1ncccc1CCO**

| conformer | shape | relative energy (kcal/mol) |
| --- | --- | --- |
| 1 | C1-C2-C3-N4 70°; N6-C7-C8-C9 68°; C7-C8-C9-N10 114°; C12-C13-N14-N15 0°; N14-N15-C16-N17 22°; hydrogen bond N6-H···N14 2.23 Å; hydrogen bond N6-H···N17 2.06 Å | 0.00 |
| 2 | C1-C2-C3-N4 -67°; N6-C7-C8-C9 -69°; C7-C8-C9-N10 -112°; C12-C13-N14-N15 1°; N14-N15-C16-N17 -23°; hydrogen bond N6-H···N14 2.24 Å; hydrogen bond N6-H···N17 2.08 Å | 0.01 |
| 3 | C1-C2-C3-N4 -80°; N6-C7-C8-C9 -67°; C7-C8-C9-N10 -114°; C12-C13-N14-N15 1°; N14-N15-C16-N17 -24°; hydrogen bond N6-H···N14 2.23 Å; hydrogen bond N6-H···N17 2.06 Å | 0.28 |
| 4 | C1-C2-C3-N4 -85°; N6-C7-C8-C9 71°; C7-C8-C9-N10 111°; C12-C13-N14-N15 -9°; N14-N15-C16-N17 -60°; hydrogen bond N6-H···N14 2.22 Å; hydrogen bond O24-H···N5 2.05 Å | 0.56 |
| 5 | C1-C2-C3-N4 86°; N6-C7-C8-C9 69°; C7-C8-C9-N10 115°; C12-C13-N14-N15 -1°; N14-N15-C16-N17 22°; hydrogen bond N6-H···N14 2.24 Å; hydrogen bond N6-H···N17 2.06 Å | 0.67 |

**COC(=O)[C@@]12CNCC[C@@H]1CO[C@H](/N=N/C1CCCCC1)C2**

| conformer | shape | relative energy (kcal/mol) |
| --- | --- | --- |
| 1 | C1-O2-C3-O4 -1°; O2-C3-C5-C6 97°; O12-C13-N14-N15 140°; N14-N15-C16-C17 124° | 0.00 |
| 2 | C1-O2-C3-O4 -1°; O2-C3-C5-C6 96°; O12-C13-N14-N15 137°; N14-N15-C16-C17 120° | 0.02 |
| 3 | C1-O2-C3-O4 -1°; O2-C3-C5-C6 98°; O12-C13-N14-N15 -4°; N14-N15-C16-C17 127° | 0.31 |
| 4 | C1-O2-C3-O4 -1°; O2-C3-C5-C6 96°; O12-C13-N14-N15 -13°; N14-N15-C16-C17 103° | 1.09 |
| 5 | C1-O2-C3-O4 -3°; O2-C3-C5-C6 91°; O12-C13-N14-N15 142°; N14-N15-C16-C17 115° | 2.90 |